## Tautomeric equilibria (computed, gas phase, 298.15 K, machine-learned potential, ±0.016 eV)

| tautomer A | tautomer B | ΔH (A to B) (eV) | ΔG (A to B) (eV) |
| --- | --- | --- | --- |
| CCCC(C)C=[N+]([O-])O | CCCC(C)C[N+](=O)[O-] | -0.509 | -0.526 |
| N#CC=CCC=S | N#CC=CC=CS | -0.324 | -0.314 |
| NN1CCC(=[N+]([O-])O)C1 | NN1CCC([N+](=O)[O-])C1 | -0.459 | -0.455 |
| CC=C(O)C=CCSC | CCC(=O)C=CCSC | -0.390 | -0.375 |
| OC#CC1CCC1 | O=C=CC1CCC1 | -1.325 | -1.274 |
| C=CC(N)=CC(=C)C | C=CC(=N)CC(=C)C | 0.065 | 0.050 |
| N#CC(N)CC=C(O)O | N#CC(N)CCC(=O)O | -0.929 | -0.958 |
| C=CC(N)=C(O)OCN | C=CC(N)C(=O)OCN | -0.618 | -0.665 |
| C=CC(=N)C(O)OCN | C=CC(N)C(=O)OCN | -0.718 | -0.740 |
| OC=COCS | O=CCOCS | -0.264 | -0.258 |
| [O-][N+](O)=C=CCS | O=[N+]([O-])C=CCS | -1.652 | -1.618 |
| CC(O)=NC=CP | CC(=O)NC=CP | -0.574 | -0.568 |
| C=C(O)NC=CP | CC(=O)NC=CP | -1.115 | -1.114 |
| O=NC1=CNNC=C1 | ONc1ccnnc1 | -1.302 | -1.284 |
| ON=c1cc[nH]nc1 | ONc1ccnnc1 | 0.193 | 0.196 |